Vibrations, computed (gas phase, harmonic)

**C/N=N\COc1ccccc1, C8H10N2O**

Frequencies (harmonic, cm-1): 38, 40, 102, 164, 205, 269, 279, 347, 418, 470, 508, 519, 572, 617, 659, 701, 764, 803, 830, 900, 909, 951, 977, 987, 997, 1016, 1046, 1085, 1108, 1128, 1167, 1172, 1198, 1266, 1301, 1343, 1361, 1383, 1412, 1468, 1484, 1493, 1510, 1535, 1606, 1640, 1652, 3014, 3030, 3099, 3104, 3167, 3185, 3192, 3206, 3212, 3224
Zero-point energy: 4.639 eV
Entropy at 298.15 K (vibrations below 60 cm^-1 counted as 60): 414.0 J/(mol K)
Rotational constants (GHz): 3.126, 0.567, 0.504

**C/N=N/C[S@@](C)=O, C3H8N2OS**

Frequencies (harmonic, cm-1): 52, 68, 143, 194, 207, 268, 293, 341, 366, 397, 619, 684, 754, 890, 950, 960, 1043, 1048, 1092, 1120, 1173, 1218, 1265, 1332, 1419, 1454, 1459, 1475, 1483, 1484, 1606, 3039, 3046, 3058, 3131, 3139, 3140, 3154, 3163
Zero-point energy: 3.207 eV
Entropy at 298.15 K (vibrations below 60 cm^-1 counted as 60): 387.3 J/(mol K)
Rotational constants (GHz): 5.568, 1.083, 0.993

**C/N=N/Cc1ccc(C#N)cc1, C9H9N3**

Frequencies (harmonic, cm-1): 10, 38, 82, 139, 145, 196, 243, 291, 315, 374, 407, 423, 502, 548, 556, 622, 656, 714, 758, 837, 856, 861, 932, 976, 992, 1031, 1038, 1042, 1097, 1130, 1184, 1199, 1218, 1231, 1242, 1319, 1343, 1349, 1419, 1443, 1484, 1485, 1492, 1548, 1613, 1618, 1661, 2280, 3039, 3051, 3118, 3130, 3140, 3187, 3189, 3210, 3211
Zero-point energy: 4.477 eV
Entropy at 298.15 K (vibrations below 60 cm^-1 counted as 60): 438.1 J/(mol K)
Rotational constants (GHz): 2.661, 0.408, 0.385

**C/N=N\Cc1ccc([N+](=O)[O-])cc1, C8H9N3O2**

Frequencies (harmonic, cm-1): 28, 37, 54, 83, 138, 172, 236, 242, 296, 370, 417, 430, 460, 490, 531, 592, 640, 687, 702, 750, 838, 849, 856, 879, 908, 920, 984, 992, 1002, 1036, 1050, 1122, 1134, 1152, 1198, 1221, 1232, 1319, 1342, 1360, 1387, 1403, 1437, 1453, 1480, 1508, 1537, 1585, 1604, 1653, 1657, 3016, 3030, 3069, 3105, 3168, 3183, 3214, 3236, 3236
Zero-point energy: 4.569 eV
Entropy at 298.15 K (vibrations below 60 cm^-1 counted as 60): 455.4 J/(mol K)
Rotational constants (GHz): 3.143, 0.314, 0.289